Proton affinities of CC(=O)C1CCCc2ocnc21 (computed, gas phase, 298.15 K, from a machine-learned potential, ±0.5 kcal/mol):

{"ion_formed": "CC(=O)C1CCCc2oc[nH+]c21", "atom": "N", "proton_affinity_kcal_per_mol": 223.1}
{"ion_formed": "CC(=[OH+])C1CCCc2ocnc21", "atom": "O", "proton_affinity_kcal_per_mol": 214.2}